**Computed enthalpies of isomers (gas phase, 298.15 K)**

C6H9NO4 (±0.009 eV)

| isomer | enthalpy above the lowest of these (eV) |
| --- | --- |
| CC(=O)[C@H]1CO[C@H]([N+](=O)[O-])C1 | 0.000 |
| CC(=O)[C@H]1CO[C@@H]([N+](=O)[O-])C1 | 0.027 |

C17H14S (±0.03 eV)

| isomer | enthalpy above the lowest of these (eV) |
| --- | --- |
| Cc1ccc(-c2ccc(-c3ccccc3)s2)cc1 | 0.000 |
| Cc1ccc(-c2ccc(-c3cccs3)cc2)cc1 | 0.021 |
| c1ccc(Cc2ccc(-c3ccccc3)s2)cc1 | 0.213 |
| C(#Cc1cccc2c1CCSC2)c1ccccc1 | 1.472 |
| C(#C[C@H]1Cc2ccccc2CS1)c1ccccc1 | 1.696 |

C11H15N5O3S (±0.013 eV)

| isomer | enthalpy above the lowest of these (eV) |
| --- | --- |
| O=C(Cc1nnns1)OC(=O)[C@H]1CCC[C@H]2CNN[C@H]21 | 0.000 |
| O=C(Cc1nnns1)OC(=O)[C@H]1CCC[C@H]2CNN[C@@H]21 | 0.010 |
| O=C(Cc1nnns1)OC(=O)[C@H]1CCC[C@@H]2CNN[C@H]21 | 0.018 |
| O=C(Cc1nnns1)OC(=O)[C@H]1CCC[C@@H]2CNN[C@@H]21 | 0.068 |

C5H9NO2 (±0.008 eV)

| isomer | enthalpy above the lowest of these (eV) |
| --- | --- |
| CC(=O)CC/C=N/O | 0.000 |
| CC(=O)CC/C=N\O | 0.012 |

C17H22N5OP (±0.015 eV)

| isomer | enthalpy above the lowest of these (eV) |
| --- | --- |
| Cc1cccc(C#N)c1[P@](C)[C@H](Nc1cccnn1)OCN(C)C | 0.000 |
| Cc1cccc(C#N)c1[P@](C)[C@@H](Nc1cccnn1)OCN(C)C | 0.018 |

C17H28N4O2S (±0.04 eV)

| isomer | enthalpy above the lowest of these (eV) |
| --- | --- |
| NS(=O)(=O)[C@H]1[C@H]2CCCC[C@H]2NCCC[C@@H]1NCc1ccccn1 | 0.000 |
| CCO[C@H]1C[C@H](S[C@@H]2CC[C@@H](C)OC2)CN[C@H]1Nc1ccncn1 | 0.030 |
| CCN1CC[C@H]2[C@@H](C(=O)OC)CC[C@]21[C@](C)(c1cnsn1)N(C)C | 0.432 |
| CC[C@]12C[C@H](S(N)(=O)=O)C[C@H]1[C@H]2N(C)[C@H](C)NCc1ccccn1 | 0.671 |

C11H11NO4S (±0.03 eV)

| isomer | enthalpy above the lowest of these (eV) |
| --- | --- |
| CS(=O)(=O)COC(=O)Cc1ccc(C#N)cc1 | 0.000 |
| CS(=O)(=O)[C@H]1[C@H]2[C@@H](c3ccc([N+](=O)[O-])cc3)[C@H]21 | 4.955 |

C5H9NO4S (±0.009 eV)

| isomer | enthalpy above the lowest of these (eV) |
| --- | --- |
| CC(=O)N/C=C\OS(C)(=O)=O | 0.000 |
| CC(=O)N/C=C/OS(C)(=O)=O | 0.192 |